## Geometry (computed, isolated molecules, Å, at the energy minimum)

23
C8H9NO4S
H 0.633 1.902 2.301
O -0.937 -0.417 -2.118
H -2.492 0.326 -3.980
C -0.961 -2.045 -0.398
C -1.876 1.139 -3.604
H 1.884 1.780 3.573
N -0.545 -2.596 0.742
H -2.420 2.076 -3.628
C -1.446 0.854 -2.201
C 0.909 -0.721 1.020
C 1.168 1.229 2.965
C 0.377 -1.934 1.443
C -0.472 -0.839 -0.886
S 2.126 0.104 1.998
O 2.704 -0.863 2.881
C 0.495 -0.151 -0.176
O -1.513 1.597 -1.266
H -0.994 1.208 -4.238
O 2.944 0.876 1.111
H 0.921 0.776 -0.531
H -1.711 -2.582 -0.965
H 0.486 0.665 3.594
H 0.721 -2.386 2.364

Structure: CC(=O)Oc1cncc(S(C)(=O)=O)c1

19
C7H6N2O4
H -1.978 1.223 -3.320
C -0.004 -0.324 2.730
H 0.158 -0.629 3.753
C 0.800 -0.140 0.456
C -0.645 0.049 -2.154
H -0.275 1.536 -3.618
H -2.317 1.073 0.918
C -1.004 0.751 -3.423
C -1.368 0.613 1.158
O -0.722 0.926 -1.098
H 1.571 -0.297 -0.280
C 0.982 -0.520 1.774
O -0.333 -1.099 -2.028
N 2.254 -1.138 2.163
C -0.420 0.439 0.158
O 3.126 -1.214 1.312
N -1.169 0.245 2.424
H -1.011 0.037 -4.238
O 2.356 -1.531 3.315

Structure: CC(=O)Oc1cncc([N+](=O)[O-])c1

16
C7H6BrNO
C 1.570 0.525 -0.146
H 3.251 1.125 0.997
C 0.152 0.048 -0.149
H 0.072 -0.026 -2.293
H 2.253 -0.121 1.780
Br -2.700 -0.986 -2.960
C 2.237 0.787 1.178
H -3.455 -1.168 -0.117
C -1.778 -0.633 -1.357
H 1.688 1.544 1.738
C -0.471 -0.190 -1.375
O 2.155 0.690 -1.196
C -0.575 -0.172 1.018
N -1.842 -0.598 1.033
C -2.429 -0.824 -0.139
H -0.129 -0.001 1.988

Structure: CC(=O)c1cncc(Br)c1

17
C8H6N2O
N 0.967 0.668 1.794
H 0.774 1.082 -3.570
C 0.952 1.103 -2.500
C -1.732 -1.778 2.381
H 1.978 0.797 -2.292
C -0.834 -0.914 1.673
H 1.632 1.439 0.016
H 0.153 -0.224 3.460
C -0.020 0.173 -1.828
C 0.106 -0.155 2.381
C -0.877 -0.810 0.290
N -2.456 -2.470 2.962
C 0.021 0.050 -0.335
H 0.830 2.120 -2.128
H -1.582 -1.373 -0.304
O -0.828 -0.472 -2.461
C 0.917 0.760 0.461

Structure: CC(=O)c1cncc(C#N)c1

21
C9H9NO2
H 2.604 -1.123 0.698
H -2.538 1.413 -1.659
O -2.399 -1.567 -2.467
C 1.270 1.157 1.548
C 2.613 1.016 2.214
C -0.395 0.238 -0.059
C 1.633 -0.986 0.240
H -3.923 0.353 -2.008
C 0.846 0.114 0.565
H -3.286 0.506 -0.353
O 0.535 2.092 1.794
H 2.760 1.854 2.886
H 2.663 0.082 2.773
H -1.013 1.091 0.189
C -3.025 0.470 -1.411
H 3.408 0.998 1.469
C -2.102 -0.687 -1.686
H -0.212 -2.562 -1.919
N 1.270 -1.934 -0.633
C -0.792 -0.730 -0.966
C 0.083 -1.797 -1.214

Structure: CC(=O)c1cncc(C(C)=O)c1

25
C10H13NO
C 1.620 0.442 -3.705
H -2.452 -1.266 0.857
H -0.762 -2.042 3.353
C -2.390 -0.565 1.689
C -0.247 -1.600 2.501
N 1.039 2.281 0.137
C 0.866 -0.286 -2.623
H -2.889 0.356 1.392
C -0.185 0.353 0.937
H -0.918 0.388 2.913
C 0.686 0.390 -1.303
H 2.635 0.666 -3.378
C -0.011 -0.268 -0.293
H 1.737 2.212 -1.789
O 0.411 -1.396 -2.810
H 1.650 -0.182 -4.592
H 1.133 1.389 -3.937
H 0.256 2.148 2.029
H -0.258 -2.329 1.690
H -0.403 -1.256 -0.496
C 1.189 1.662 -1.035
C -0.933 -0.306 2.069
H -2.932 -0.995 2.531
H 0.791 -1.422 2.779
C 0.366 1.627 1.085

Structure: CC(=O)c1cncc(C(C)C)c1